# Isomers of C6H12ClNO (computed, gas phase, 298.15 K, ±0.4 kcal/mol)

isomer,enthalpy above the lowest of these (kcal/mol)
CCCNC(=O)CCCl,0.0
OCN1CCC(Cl)CC1,15.9
CC(=O)C[C@H](Cl)N(C)C,18.1
CN(C)[C@H]1CO[C@H](Cl)C1,29.9